Bond strengths, computed (isolated molecules, 298.15 K, some bonds left out, from a machine-learned potential, ±0.4 kcal/mol)

**COC(=O)C1CC1=O**

bond,radicals formed,bond dissociation enthalpy (kcal/mol)
C-O,[CH3] + [O]C(=O)C1CC1=O,89.3
C-H,[CH2]OC(=O)C1CC1=O + [H],99.7
C-O,C[O] + O=[C]C1CC1=O,100.3

**COc1ccc(C2CC2=O)cc1**

bond,radicals formed,bond dissociation enthalpy (kcal/mol)
C-O,[CH3] + [O]c1ccc(C2CC2=O)cc1,65.1
C-H,COc1ccc([C]2CC2=O)cc1 + [H],87.4
C-H,[CH2]Oc1ccc(C2CC2=O)cc1 + [H],97.8
C-O,C[O] + O=C1CC1c1cc[c]cc1,102.1
C-H,COc1[c]cc(C2CC2=O)cc1 + [H],112.6
C-H,COc1c[c]c(C2CC2=O)cc1 + [H],113.0

**N#CCC1CC1=O**

bond,radicals formed,bond dissociation enthalpy (kcal/mol)
C-H,N#C[CH]C1CC1=O + [H],89.3
C-C,[C]#N + [CH2]C1CC1=O,115.9

**N#Cc1ccc(C2CC2=O)cc1**

bond,radicals formed,bond dissociation enthalpy (kcal/mol)
C-H,N#Cc1ccc([C]2CC2=O)cc1 + [H],89.3
C-H,N#Cc1c[c]c(C2CC2=O)cc1 + [H],113.3
C-H,N#Cc1[c]cc(C2CC2=O)cc1 + [H],114.4
C-C,[C]#N + O=C1CC1c1cc[c]cc1,133.6

**NC(=O)C1CC1=O**

bond,radicals formed,bond dissociation enthalpy (kcal/mol)
C-N,[NH2] + O=[C]C1CC1=O,99.3
N-H,[NH]C(=O)C1CC1=O + [H],112.5

**NC1CC1=O**

bond,radicals formed,bond dissociation enthalpy (kcal/mol)
C-H,N[C]1CC1=O + [H],85.5
N-H,[NH]C1CC1=O + [H],94.4

**NCC1CC1=O**

bond,radicals formed,bond dissociation enthalpy (kcal/mol)
C-N,[NH2] + [CH2]C1CC1=O,83.0
C-H,N[CH]C1CC1=O + [H],89.6
C-H,NC[C]1CC1=O + [H],97.2
N-H,[NH]CC1CC1=O + [H],100.5

**Nc1ccc(C2CC2=O)cc1**

bond,radicals formed,bond dissociation enthalpy (kcal/mol)
C-H,Nc1ccc([C]2CC2=O)cc1 + [H],86.3
N-H,[NH]c1ccc(C2CC2=O)cc1 + [H],90.9
C-N,[NH2] + O=C1CC1c1cc[c]cc1,104.4
C-H,Nc1c[c]c(C2CC2=O)cc1 + [H],112.8
C-H,Nc1[c]cc(C2CC2=O)cc1 + [H],113.1